Reaction enthalpies from bond strengths, calculated (gas phase, 298.15 K, bond dissociation enthalpies in kJ/mol, ±3 kJ/mol)

CC(=O)Oc1cc(N)cc(C(C)(C)C)c1 + hydrogen fluoride (F) → CC(C)(C)F + CC(=O)Oc1cccc(N)c1; broken C-C in CC(=O)Oc1cc(N)cc(C(C)(C)C)c1 412.6, F-H in hydrogen fluoride (F) 570.3; formed C-F in CC(C)(C)F 488.6, C-H in CC(=O)Oc1cccc(N)c1 472.1; ΔH 982.9 - 960.7 = 22.2 kJ/mol

O=[N+]([O-])C1CCN([N+](=O)[O-])CC1 + chloromethane (CCl) → methane (C) + O=[N+]([O-])C1CCN([N+](=O)[O-])CC1Cl; broken H-C in O=[N+]([O-])C1CCN([N+](=O)[O-])CC1 419.8, C-Cl in chloromethane (CCl) 349.7; formed H-C in methane (C) 438.0, C-Cl in O=[N+]([O-])C1CCN([N+](=O)[O-])CC1Cl 346.0; ΔH 769.5 - 784.0 = -14.5 kJ/mol